**Isomers (computed, isolated molecules, 298.15 K)**

C16H10N2 (±3 kJ/mol):

isomer: enthalpy above the lowest of these (kJ/mol)
N#Cc1ccc2ccc(-c3ccccc3)nc2c1: 0.0
C(#Cc1cccc2cccnc12)c1ccccn1: 165.7
C(#Cc1cccc2ccccc12)c1cnccn1: 173.4

C8H12O4 (±2 kJ/mol):

CC(=O)CCC(=O)CCC(=O)O: 0.0
CCCC(=O)OC(=O)CC(C)=O: 27.7
CC(C)CC(=O)/C=C(\O)C(=O)O: 32.4
CC(=O)CCC(=O)/C=C(\O)CO: 94.0
C=C(C)CC(=O)OC(=O)CCO: 94.7
O=C(CO)OC(=O)CC1CCC1: 131.1
O=C(CCO)OC(=O)CC1CC1: 133.2
COC/C(O)=C/C(=O)C[C@@H]1CO1: 269.0

C11H12OS (±1 kJ/mol):

C=CC(C=C)O/C=C\c1cccs1: 0.0
C=CC(C=C)O/C=C/c1cccs1: 6.8

C14H18N4O5 (±1.4 kJ/mol):

CN1[C@@H](C(=O)O)C[C@@H]2[C@H]1CCN2COC(=O)Oc1ccncn1: 0.0
CN1[C@@H](C(=O)O)C[C@H]2[C@@H]1CCN2COC(=O)Oc1ccncn1: 13.9
CN1[C@@H](C(=O)O)C[C@H]2[C@H]1CCN2COC(=O)Oc1ccncn1: 55.2
CN1[C@@H](C(=O)O)C[C@@H]2[C@@H]1CCN2COC(=O)Oc1ccncn1: 63.0

C14H14F3N3O4 (±4 kJ/mol):

N#Cc1cc(NC(=O)CNO)ccc1/C(=C\OC(F)(F)F)CCO: 0.0
CC(=O)[C@@](O)(C=O)[C@H](CCO)NC#Cc1cnnc(C(F)(F)F)c1: 148.8

C15H21ClF2N4OS (±1.4 kJ/mol):

C[C@@H]1C[C@@H](Sc2ccnnc2)C[C@H]2N[C@@H](O)N(C)[C@]2(Cl)[C@@H]1C(F)F: 0.0
C[C@@H]1C[C@@H](Sc2ccnnc2)C[C@@H]2N[C@H](O)N(C)[C@@]2(Cl)[C@@H]1C(F)F: 1.3
C[C@@H]1C[C@@H](Sc2ccnnc2)C[C@H]2N[C@H](O)N(C)[C@@]2(Cl)[C@@H]1C(F)F: 3.4
C[C@@H]1C[C@@H](Sc2ccnnc2)C[C@H]2N[C@@H](O)N(C)[C@]2(Cl)[C@H]1C(F)F: 10.0